Conformers, computed (gas phase, atoms numbered as in the SMILES, hydrogens last, machine-learned potential, ±0.4 kJ/mol)

CC(C)(C)[C@@H]1CCC[C@@H]2[C@H](CSc3ccccc3)CO[C@H]21

{"conformer": "1", "shape": "C1-C2-C5-C6 78°; C9-C10-C11-S12 -179°; C10-C11-S12-C13 -66°; C11-S12-C13-C14 115°; C2 on C5 equatorial; C10 on C9 equatorial; O20 on C21 equatorial", "delta_e_kj_per_mol": 0.00}
{"conformer": "2", "shape": "C1-C2-C5-C6 -161°; C9-C10-C11-S12 178°; C10-C11-S12-C13 176°; C11-S12-C13-C14 -177°; C2 on C5 equatorial; C10 on C9 equatorial; O20 on C21 equatorial", "delta_e_kj_per_mol": 2.28}
{"conformer": "3", "shape": "C1-C2-C5-C6 79°; C9-C10-C11-S12 79°; C10-C11-S12-C13 62°; C11-S12-C13-C14 61°; C2 on C5 equatorial; C10 on C9 equatorial; O20 on C21 equatorial", "delta_e_kj_per_mol": 5.32}
{"conformer": "4", "shape": "C1-C2-C5-C6 -43°; C9-C10-C11-S12 82°; C10-C11-S12-C13 180°; C11-S12-C13-C14 -2°; C2 on C5 equatorial; C10 on C9 equatorial; O20 on C21 equatorial", "delta_e_kj_per_mol": 6.31}
{"conformer": "5", "shape": "C1-C2-C5-C6 79°; C9-C10-C11-S12 -55°; C10-C11-S12-C13 -81°; C11-S12-C13-C14 -58°; C2 on C5 equatorial; C10 on C9 equatorial; O20 on C21 equatorial", "delta_e_kj_per_mol": 7.21}

CC(C)(C)[C@@H]1CCC[C@@H]2CC[C@H](O)[C@@H]21

{"conformer": "1", "shape": "C1-C2-C5-C6 52°; C11-C12-O13-H37 61°; C2 on C5 equatorial; C10 on C9 equatorial; C12 on C14 axial", "delta_e_kj_per_mol": 0.00}
{"conformer": "2", "shape": "C1-C2-C5-C6 179°; C11-C12-O13-H37 178°; C2 on C5 equatorial; C10 on C9 equatorial; C12 on C14 axial", "delta_e_kj_per_mol": 0.86}
{"conformer": "3", "shape": "C1-C2-C5-C6 -69°; C11-C12-O13-H37 -50°; C2 on C5 equatorial; C10 on C9 equatorial; C12 on C14 axial", "delta_e_kj_per_mol": 5.76}

CC(C)(C)[C@@H]1CCC[C@H]2CC[C@@H](O)[C@@H]21

{"conformer": "1", "shape": "C1-C2-C5-C6 -155°; C11-C12-O13-H37 -179°; C2 on C5 axial; C10 on C9 equatorial; C12 on C14 equatorial", "delta_e_kj_per_mol": 0.00}
{"conformer": "2", "shape": "C1-C2-C5-C6 85°; C11-C12-O13-H37 59°; C2 on C5 axial; C10 on C9 equatorial; C12 on C14 equatorial", "delta_e_kj_per_mol": 1.78}
{"conformer": "3", "shape": "C1-C2-C5-C6 -47°; C11-C12-O13-H37 -58°", "delta_e_kj_per_mol": 14.37}
{"conformer": "4", "shape": "C1-C2-C5-C6 -160°; C11-C12-O13-H37 65°", "delta_e_kj_per_mol": 17.08}